Geometry and vibrations of C=C[C@@H]1CC[C@@H](N)CC[C@H]1OC(F)(F)F, C10H16F3NO, computed (isolated molecules, Å, at the energy minimum)

31
C10H16F3NO
C -1.7996 -0.7727 -0.9480
C 2.7928 1.5735 1.0570
H -1.2228 3.2833 1.5912
H -0.3624 0.6346 2.8658
C -0.6153 1.3259 2.0669
F 3.3986 2.7409 0.9209
H -2.5011 0.0106 0.9235
H -2.8330 -1.1045 -1.0690
C 0.5619 -1.7529 -1.0014
H 0.6733 0.2616 -1.7973
F 3.6453 0.6138 0.6570
C -0.5414 0.7780 0.6721
H -1.8646 -1.7972 -3.2686
H -1.2673 -2.8357 -1.0902
H -1.2772 -1.2177 1.1139
C -0.9771 2.5706 2.3675
O 1.6658 1.5941 0.3508
F 2.5898 1.3605 2.3651
H 0.6601 -2.1866 -0.0028
C -1.5646 -0.3559 0.5031
H -0.8062 1.5767 -0.0281
H -0.4789 -2.6445 -3.3280
C -0.8860 -1.8784 -1.4692
H 1.1750 -2.3737 -1.6570
C 1.1114 -0.3276 -0.9903
C 0.8911 0.3627 0.3464
H 2.1864 -0.3489 -1.1614
H -1.0300 2.9109 3.3912
N -0.9099 -1.8190 -2.9320
H 1.2664 -0.2817 1.1466
H -1.6803 0.0994 -1.5956

Harmonic vibrations (cm^-1): 45, 55, 56, 75, 80, 132, 199, 222, 243, 252, 274, 285, 326, 349, 380, 407, 440, 463, 479, 513, 536, 573, 631, 656, 667, 686, 764, 836, 850, 870, 904, 916, 940, 951, 979, 1015, 1024, 1047, 1055, 1070, 1098, 1107, 1118, 1134, 1166, 1172, 1189, 1223, 1241, 1264, 1278, 1292, 1307, 1322, 1326, 1332, 1353, 1356, 1377, 1396, 1403, 1410, 1424, 1433, 1464, 1489, 1498, 1503, 1514, 1659, 1696, 2963, 3020, 3029, 3031, 3032, 3046, 3061, 3072, 3077, 3083, 3113, 3132, 3147, 3238, 3493, 3580
Zero-point energy: 162.8 kcal/mol
Entropy at 298.15 K (vibrations below 60 cm^-1 counted as 60): 509.8 J/(mol K)
Rotational constants (GHz): 0.908, 0.387, 0.299